Electron affinities of radicals (calculated, isolated molecules, 298.15 K, ±0.02 eV):

radical	anion	electron affinity (eV)
[CH2]C(=O)OC1C=CC1	[CH2-]C(=O)OC1C=CC1	1.781
N#C[C]1CCC(=O)C(C2CC2)C1	N#C[C-]1CCC(=O)C(C2CC2)C1	1.717
N#CC1C[CH]C(=O)C(C2CC2)C1	N#CC1C[CH-]C(=O)C(C2CC2)C1	2.044
N#CC1CCC(=O)[C](C2CC2)C1	N#CC1CCC(=O)[C-](C2CC2)C1	1.956